# Computed conformers of O=C(OCBr)c1cccc(O)c1 (gas phase, atoms numbered as in the SMILES, hydrogens last, machine-learned potential, ±0.4 kJ/mol)

conformer: shape, relative energy (kJ/mol)
- 1: O1-C2-O3-C4 0°; C2-O3-C4-Br5 179°; O1-C2-C6-C7 -179°; C9-C10-O11-H18 -180°, 0.0
- 2: O1-C2-O3-C4 0°; C2-O3-C4-Br5 179°; O1-C2-C6-C7 0°; C9-C10-O11-H18 -180°, 0.6
- 3: O1-C2-O3-C4 0°; C2-O3-C4-Br5 -179°; O1-C2-C6-C7 180°; C9-C10-O11-H18 0°, 2.4
- 4: O1-C2-O3-C4 0°; C2-O3-C4-Br5 180°; O1-C2-C6-C7 -1°; C9-C10-O11-H18 -1°, 2.4